Enthalpies of isomers, computed (isolated molecules, 298.15 K, ±0.2 kcal/mol)

C6H10BClO2:

isomer	ΔH relative to the lowest isomer listed (kcal/mol)
OB(O)[C@H]1C=CCC[C@@H]1Cl	0.0
OB(O)[C@H]1C=CCC[C@H]1Cl	0.0

C7H14OSi:

isomer	ΔH relative to the lowest isomer listed (kcal/mol)
CO[C@H]1CCC=C[C@H]1[SiH3]	0.0
CO[C@H]1CCC=C[C@@H]1[SiH3]	1.1

C13H13NO4:

isomer	ΔH relative to the lowest isomer listed (kcal/mol)
C=C(C)/C=C/C(=O)OCc1ccc([N+](=O)[O-])cc1	0.0
C=C(C)/C=C\C(=O)OCc1ccc([N+](=O)[O-])cc1	6.1